## Conformers (calculated, isolated molecules, atoms numbered as in the SMILES, hydrogens last, machine-learned potential, ±0.1 kcal/mol)

### CO/C(CCl)=N\Cc1ccc(C)cc1

conformer	shape	ΔE (kcal/mol)
1	C1-O2-C3-C4 -21°; O2-C3-C4-Cl5 -67°; C3-N6-C7-C8 -80°; N6-C7-C8-C9 -67°	0.00
2	C1-O2-C3-C4 -21°; O2-C3-C4-Cl5 -68°; C3-N6-C7-C8 -83°; N6-C7-C8-C9 110°	0.03
3	C1-O2-C3-C4 -15°; O2-C3-C4-Cl5 -70°; C3-N6-C7-C8 -172°; N6-C7-C8-C9 -27°	0.07

### CO/C(CCl)=N/Cc1ccc(Cl)cc1

conformer	shape	ΔE (kcal/mol)
1	C1-O2-C3-C4 -178°; O2-C3-C4-Cl5 95°; C3-N6-C7-C8 -85°; N6-C7-C8-C9 -38°	0.00
2	C1-O2-C3-C4 177°; O2-C3-C4-Cl5 -100°; C3-N6-C7-C8 -123°; N6-C7-C8-C9 -70°	0.21
3	C1-O2-C3-C4 178°; O2-C3-C4-Cl5 -98°; C3-N6-C7-C8 179°; N6-C7-C8-C9 2°	0.43
4	C1-O2-C3-C4 177°; O2-C3-C4-Cl5 -79°; C3-N6-C7-C8 -76°; N6-C7-C8-C9 -41°	1.06
5	C1-O2-C3-C4 -177°; O2-C3-C4-Cl5 97°; C3-N6-C7-C8 173°; N6-C7-C8-C9 -89°	1.27